## Geometry and vibrations, calculated (gas phase, Å, at the energy minimum)

### CS(=O)(=O)/C=C\c1ccc(C#N)cc1, C10H9NO2S

Harmonic vibrations (cm^-1): 28, 55, 82, 108, 142, 180, 197, 208, 254, 290, 344, 387, 407, 413, 447, 491, 529, 547, 568, 625, 653, 664, 706, 734, 774, 816, 852, 870, 893, 976, 978, 982, 993, 1011, 1041, 1135, 1164, 1185, 1205, 1227, 1242, 1317, 1347, 1353, 1372, 1398, 1442, 1459, 1462, 1545, 1600, 1654, 1666, 2282, 3062, 3144, 3166, 3180, 3185, 3197, 3206, 3213, 3223
Zero-point energy: 4.642 eV
Entropy at 298.15 K (vibrations below 60 cm^-1 counted as 60): 474.5 J/(mol K)
Rotational constants (GHz): 1.625, 0.302, 0.278

23
CS(=O)(=O)/C=C\c1ccc(C#N)cc1 C10H9NO2S
C 1.8389 1.3376 1.1680
H -0.8445 2.3755 1.9273
C 0.1870 0.3634 -1.9715
H 2.6249 2.0347 1.4251
C -0.7795 1.3157 2.1549
C -0.6745 -1.9601 -0.7150
H -1.3726 1.0767 3.0353
H 0.6494 -1.4200 0.8781
H -1.1404 -0.1802 -3.5699
N -2.9402 -3.1232 -3.1245
H -1.0883 0.7038 1.3124
S 0.8854 0.9339 2.5999
C 0.2538 -1.1420 -0.0872
C 0.6814 0.0391 -0.7024
H 2.3455 1.4061 -0.8177
H -1.0025 -2.8739 -0.2418
C 1.6686 0.9498 -0.1026
O 0.9683 -0.4739 2.8646
C -2.1547 -2.4480 -2.6065
C -0.7497 -0.4417 -2.5978
C -1.1859 -1.6073 -1.9647
O 1.2959 1.8723 3.6004
H 0.5339 1.2617 -2.4643

### CS(=O)(=O)/C=C/c1ccc(N)cc1, C9H11NO2S

Harmonic vibrations (cm^-1): 27, 53, 84, 90, 191, 194, 214, 255, 290, 317, 338, 374, 390, 416, 468, 489, 500, 526, 562, 578, 652, 722, 760, 795, 818, 826, 839, 851, 874, 955, 973, 975, 983, 1009, 1031, 1087, 1146, 1171, 1196, 1217, 1268, 1317, 1324, 1350, 1351, 1362, 1374, 1462, 1463, 1472, 1559, 1624, 1655, 1667, 1676, 3060, 3160, 3164, 3174, 3175, 3177, 3190, 3193, 3200, 3577, 3683
Zero-point energy: 5.140 eV
Entropy at 298.15 K (vibrations below 60 cm^-1 counted as 60): 468.4 J/(mol K)
Rotational constants (GHz): 2.468, 0.262, 0.250

24
CS(=O)(=O)/C=C/c1ccc(N)cc1 C9H11NO2S
O -0.0156 -4.1319 1.6609
C -0.3541 3.0141 0.0868
C -0.0581 -1.8878 0.3970
H -0.2130 -4.3708 -1.1260
C 1.7577 2.0265 -0.5088
C -0.0731 0.6046 0.1942
H 2.7798 2.1339 -0.8475
H -1.6882 -0.6939 0.8360
H -1.6477 -5.1311 -0.3885
C -0.6595 -0.6956 0.4912
S -0.9115 -3.3349 0.8742
H 0.9997 5.1967 -0.2230
H -1.8232 -3.5925 -1.2848
H 1.8876 -0.0905 -0.3719
C 0.9639 3.1694 -0.3457
H 2.4659 4.5077 -0.6263
C -0.8569 1.7505 0.3520
H 0.9669 -2.0470 0.0932
C 1.2470 0.7710 -0.2422
C -1.1730 -4.1881 -0.6512
H -1.8788 1.6464 0.6925
N 1.4647 4.4235 -0.6665
H -0.9828 3.8853 0.2134
O -2.1977 -2.9654 1.3908

### C[S@](=O)/C=C/C(=O)O, C4H6O3S

Harmonic vibrations (cm^-1): 52, 105, 125, 169, 225, 234, 296, 367, 434, 510, 604, 634, 690, 728, 769, 868, 940, 956, 980, 990, 1128, 1144, 1217, 1284, 1332, 1390, 1454, 1474, 1670, 1798, 3047, 3155, 3164, 3184, 3205, 3772
Zero-point energy: 2.733 eV
Entropy at 298.15 K (vibrations below 60 cm^-1 counted as 60): 391.0 J/(mol K)
Rotational constants (GHz): 4.159, 0.814, 0.729

14
C[S@](=O)/C=C/C(=O)O C4H6O3S
C 0.0418 0.5891 0.2780
H -0.6008 0.7937 -3.9466
H 0.9217 1.2211 0.2743
H 0.7129 -1.4203 3.2024
S -0.5592 0.0167 1.8422
O 0.7955 1.5249 -2.3007
C -0.1715 0.8263 -2.1322
C -0.6389 0.3036 -0.8293
O -1.6707 -0.9191 1.5766
C 0.8940 -0.9729 2.2288
H 1.0003 -1.7403 1.4657
H 1.7703 -0.3283 2.2681
O -0.9690 0.4188 -3.1366
H -1.5263 -0.3133 -0.7907

### C[S@](=O)/C=C/C1CC1, C6H10OS

Harmonic vibrations (cm^-1): 57, 105, 115, 147, 227, 278, 286, 360, 377, 440, 517, 693, 746, 782, 787, 836, 886, 916, 950, 974, 980, 995, 1055, 1082, 1115, 1130, 1160, 1206, 1220, 1247, 1312, 1329, 1395, 1454, 1472, 1475, 1513, 1682, 3043, 3139, 3149, 3150, 3154, 3159, 3173, 3175, 3237, 3250
Zero-point energy: 4.025 eV
Entropy at 298.15 K (vibrations below 60 cm^-1 counted as 60): 395.3 J/(mol K)
Rotational constants (GHz): 4.517, 0.754, 0.721

18
C[S@](=O)/C=C/C1CC1 C6H10OS
H 0.0018 2.8328 -3.2696
C -0.8670 0.3770 -0.7393
H -0.6565 -2.0826 0.3825
C 1.1346 -1.7234 1.6367
C -0.1363 -1.3105 0.9315
H 1.9286 -0.9933 1.6793
H -0.6190 1.1674 -3.4248
O 0.0087 2.8208 -0.3441
H 0.3090 0.8381 0.8993
H 1.4573 -2.7456 1.5150
S -0.9167 2.0792 -1.2319
C -0.0569 1.8561 -2.7961
C -0.1007 -1.4602 2.4351
H -0.1428 -0.5521 3.0169
H 0.9372 1.4707 -2.5809
C -0.2105 0.0427 0.3709
H -1.4455 -0.3152 -1.3391
H -0.6254 -2.3019 2.8588

### C[S@](=O)/C=C\C1CC1, C6H10OS

Harmonic vibrations (cm^-1): 31, 70, 126, 168, 225, 272, 303, 322, 359, 514, 564, 693, 731, 758, 786, 838, 888, 917, 952, 964, 976, 985, 1055, 1081, 1102, 1135, 1137, 1206, 1221, 1263, 1327, 1337, 1416, 1453, 1472, 1476, 1512, 1673, 3041, 3130, 3148, 3149, 3152, 3154, 3166, 3194, 3236, 3249
Zero-point energy: 4.025 eV
Entropy at 298.15 K (vibrations below 60 cm^-1 counted as 60): 396.3 J/(mol K)
Rotational constants (GHz): 4.141, 0.820, 0.780

18
C[S@](=O)/C=C\C1CC1 C6H10OS
H -2.1674 1.9687 1.2908
H -2.3763 0.2138 1.7317
C 0.6008 -0.6727 -2.9340
H -0.4554 -0.4305 -2.8320
C -0.3391 0.7360 1.0139
C -0.0248 -0.6634 0.7017
H 0.9112 -2.1709 -0.4660
H 0.7535 -1.7481 -3.0034
C 0.6993 -1.1171 -0.3261
C -0.4908 1.1161 2.4682
H 0.0875 1.4826 0.3613
H 1.0246 -0.1780 -3.8046
C -1.7009 1.0451 1.5952
H -0.3447 0.3340 3.1980
H -0.4327 -1.3979 1.3907
S 1.4956 -0.0584 -1.5013
O 2.8874 -0.5478 -1.6452
H -0.1279 2.0886 2.7611

### C[S@](=O)/C=C/CC#N, C5H7NOS

Harmonic vibrations (cm^-1): 55, 98, 124, 179, 215, 233, 300, 348, 356, 383, 489, 616, 693, 760, 784, 896, 950, 954, 979, 998, 1036, 1121, 1211, 1240, 1314, 1332, 1358, 1454, 1469, 1473, 1685, 2302, 3045, 3056, 3094, 3152, 3162, 3168, 3175
Zero-point energy: 3.054 eV
Entropy at 298.15 K (vibrations below 60 cm^-1 counted as 60): 395.4 J/(mol K)
Rotational constants (GHz): 3.856, 0.849, 0.743

15
C[S@](=O)/C=C/CC#N C5H7NOS
C 2.5891 -0.2211 0.8546
H -3.4584 1.1015 0.3196
C -2.4315 0.8420 0.5637
H 0.4853 1.1905 0.4957
C 2.0204 -1.0709 -0.1899
H 1.9331 -2.0867 0.1980
C 0.6801 -0.5883 -0.6695
N 3.0012 0.4748 1.6802
H 2.7219 -1.1154 -1.0243
C 0.0695 0.5093 -0.2374
H -2.3683 -0.1821 0.9245
H -2.0292 1.5436 1.2926
H 0.1839 -1.1891 -1.4234
S -1.4870 0.9599 -0.9623
O -1.9101 -0.1680 -1.8220